## Acidities of NCCc1ccco1 (calculated, isolated molecules, 298.15 K, ±0.5 kcal/mol)

{"ion_formed": "[NH-]CCc1ccco1", "atom": "N", "deprotonation_enthalpy_kcal_per_mol": 393.5}